Computed electron affinities of radicals (isolated molecules, 298.15 K, ±0.6 kcal/mol)

| radical | anion | electron affinity (kcal/mol) |
| --- | --- | --- |
| [NH]C(=O)c1ccc(C2CC2)s1 | [NH-]C(=O)c1ccc(C2CC2)s1 | 71.3 |
| [C]#CCc1ncccn1 | [C-]#CCc1ncccn1 | 68.2 |
| [CH2]C(=O)CC(=S)OCc1ccc(C)cc1 | [CH2-]C(=O)CC(=S)OCc1ccc(C)cc1 | 52.7 |
| CC(=O)[CH]C(=S)OCc1ccc(C)cc1 | CC(=O)[CH-]C(=S)OCc1ccc(C)cc1 | 68.1 |